Computed isomers (isolated molecules, 298.15 K):

**C2H4BN3O2S (±0.018 eV)**

isomer: enthalpy above the lowest of these (eV)
N#CNC(=S)NB(O)O: 0.000
COB(O)c1nnns1: 2.444

**C8H13ClO2 (±0.02 eV)**

C=C(CCl)CO/C=C/COC: 0.000
C=C[C@@H](COC)OC/C=C\Cl: 0.195

**C12H20O2 (±0.01 eV)**

CC(=O)[C@@]12CCCC[C@H]1[C@@H](O)CCC2: 0.000
CC(=O)[C@@]12CCCC[C@H]1[C@H](O)CCC2: 0.037
CC(=O)[C@@]12CCCC[C@@H]1[C@@H](O)CCC2: 0.064
CC(=O)[C@@]12CCCC[C@@H]1[C@H](O)CCC2: 0.065

**C10H9NO6 (±0.03 eV)**

O=C(O)C(Cc1ccc([N+](=O)[O-])cc1)C(=O)O: 0.000
COC(=O)c1cc([N+](=O)[O-])c(C(=O)O)cc1C: 0.525
CC(=O)OCOC(=O)c1cccc([N+](=O)[O-])c1: 0.575
COC(=O)c1cccc(C(=O)OC[N+](=O)[O-])c1: 0.720
COC(=O)c1cc(C(=O)OC)cc([N+](=O)[O-])c1: 0.731
CC(=O)Oc1cccc(C(=O)OC[N+](=O)[O-])c1: 0.734
COC(=O)COC(=O)c1cccc([N+](=O)[O-])c1: 0.829
O=C(COc1ccccc1)OC(=O)C[N+](=O)[O-]: 1.527
CC(=O)OOC(=O)Cc1ccc([N+](=O)[O-])cc1: 2.969

**C6H11FN2O4S (±0.03 eV)**

CS(=O)(=O)[C@@H](CF)C(=O)NCC(N)=O: 0.000
COC(=O)[C@@H]1CN[C@](F)(S(N)(=O)=O)C1: 0.528

**C14H24N3O2PS (±0.013 eV)**

CP(C)[C@@H]1CC[C@@H]2[C@H](CC[C@H]2S(=O)(=O)Nc2cn[nH]c2)C1: 0.000
CP(C)[C@@H]1CC[C@@H]2[C@@H](CC[C@H]2S(=O)(=O)Nc2cn[nH]c2)C1: 0.019
CP(C)[C@@H]1CC[C@@H]2[C@H](CC[C@@H]2S(=O)(=O)Nc2cn[nH]c2)C1: 0.026
CP(C)[C@@H]1CC[C@@H]2[C@@H](CC[C@@H]2S(=O)(=O)Nc2cn[nH]c2)C1: 0.055

**C11H23OP (±0.02 eV)**

CP(C)[C@@H]1C[C@H](O)C[C@H]1C(C)(C)C: 0.000
CP(C)[C@@H]1CCCC[C@H](CCO)C1: 0.375
CP(C)[C@@H]1CCC[C@H](CCO)CC1: 0.391
CP(C)[C@@]1(C(C)(C)C)CCCCO1: 0.692

**C4H5N3O2 (±0.018 eV)**

CC(=O)n1ncnc1O: 0.000
[N-]=[N+]=CC(=O)CC(N)=O: 0.952
N#CC[C@@H]1N[C@H]1[N+](=O)[O-]: 4.138